Proton affinities (calculated, gas phase, 298.15 K, machine-learned potential, ±0.02 eV)

CN(C)CC(=O)OCC(C)(C)C:

ion formed: atom; proton affinity (eV)
C[NH+](C)CC(=O)OCC(C)(C)C: N; 10.036

CN(C)C1CC(=O)N(C(F)(F)F)C1:

C[NH+](C)C1CC(=O)N(C(F)(F)F)C1: N; 9.388
CN(C)C1CC(=[OH+])N(C(F)(F)F)C1: O; 8.798

CC(CC#N)OP(=O)(O)O:

CC(CC#N)OP(O)(O)=[OH+]: O; 9.067
CC(CC#[NH+])OP(=O)(O)O: N; 8.430
CC(CC#N)OP(=O)(O)[OH2+]: O; 7.923
CC(CC#N)[OH+]P(=O)(O)O: O; 7.681

CN(CBr)C(=O)CN:

CN(CBr)C(=O)C[NH3+]: N; 9.570
CN(CBr)C(=[OH+])CN: O; 9.533

CC(C)C1CC(N)CCC1=O:

CC(C)C1CC([NH3+])CCC1=O: N; 9.417

NC1CCC(C(F)(F)OC(=O)c2cnn[nH]2)OC1:

[NH3+]C1CCC(C(F)(F)OC(=O)c2cnn[nH]2)OC1: N; 9.583
NC1CCC(C(F)(F)OC(=O)c2c[nH+]n[nH]2)OC1: N; 9.364
NC1CCC(C(F)(F)OC(=O)c2cnn[nH]2)[OH+]C1: O; 8.707
NC1CCC(C(F)(F)OC(=O)c2cn[nH+][nH]2)OC1: N; 8.652

C[Si](C)(C)c1nc(N)nc(SCBr)n1:

C[Si](C)(C)c1nc(N)nc(SCBr)[nH+]1: N; 9.924
C[Si](C)(C)c1nc(SCBr)nc(N)[nH+]1: N; 9.723
C[Si](C)(C)c1nc(N)[nH+]c(SCBr)n1: N; 9.443
C[Si](C)(C)c1nc([NH3+])nc(SCBr)n1: N; 8.665
C[Si](C)(C)c1nc(N)nc([SH+]CBr)n1: S; 8.374

CN(C)CC(N)O:

C[NH+](C)CC(N)O: N; 10.060
CN(C)CC([NH3+])O: N; 9.630

CCOC1(F)CCC1:

CC[OH+]C1(F)CCC1: O; 8.317

COC(=N)CN(C)C:

COC(=N)C[NH+](C)C: N; 10.073
COC(=[NH2+])CN(C)C: N; 9.945

CP(C)CCN=[N+]=[N-]:

C[PH+](C)CCN=[N+]=[N-]: P; 9.915

CS(=O)(=O)CNC(=O)c1cccc(C#N)c1:

CS(=O)(=O)CNC(=[OH+])c1cccc(C#N)c1: O; 8.999
CS(=O)(=O)CNC(=O)c1cccc(C#[NH+])c1: N; 8.298